Calculated conformers (gas phase, atoms numbered as in the SMILES, hydrogens last, ±0.1 kcal/mol)

Cc1nc(C#CCS[C@H]2SCN[C@H]3COCC[C@H]23)ns1

conformer: shape, relative energy (kcal/mol)
1: C6-C7-S8-C9 -87°; C7-S8-C9-S10 -69°; S8 on C9 equatorial; C14 on C13 equatorial; C17 on C18 equatorial; N12 on C13 equatorial; C9 on C18 equatorial, 0.00
2: C6-C7-S8-C9 52°; C7-S8-C9-S10 65°; S8 on C9 equatorial; C14 on C13 equatorial; C17 on C18 equatorial; N12 on C13 equatorial; C9 on C18 equatorial, 0.93
3: C6-C7-S8-C9 170°; C7-S8-C9-S10 -71°; S8 on C9 equatorial; C14 on C13 equatorial; C17 on C18 equatorial; N12 on C13 equatorial; C9 on C18 equatorial, 3.49
4: C6-C7-S8-C9 -52°; C7-S8-C9-S10 140°; S8 on C9 equatorial; C14 on C13 equatorial; C17 on C18 equatorial; N12 on C13 equatorial; C9 on C18 equatorial, 3.64
5: C6-C7-S8-C9 74°; C7-S8-C9-S10 -79°; S8 on C9 equatorial; C14 on C13 equatorial; C17 on C18 equatorial; N12 on C13 equatorial; C9 on C18 equatorial, 4.73

Cc1nc(C#CCS[C@H]2SCN[C@H]3COCC[C@@H]23)ns1

1: C6-C7-S8-C9 54°; C7-S8-C9-S10 124°; S8 on C9 equatorial; C14 on C13 equatorial; C17 on C18 axial; N12 on C13 axial; C9 on C18 equatorial, 0.00
2: C6-C7-S8-C9 -45°; C7-S8-C9-S10 106°; S8 on C9 equatorial; C14 on C13 equatorial; C17 on C18 axial; N12 on C13 axial; C9 on C18 equatorial, 1.55
3: C6-C7-S8-C9 178°; C7-S8-C9-S10 74°; S8 on C9 equatorial; C14 on C13 equatorial; C17 on C18 axial; N12 on C13 axial; C9 on C18 equatorial, 2.02
4: C6-C7-S8-C9 -77°; C7-S8-C9-S10 -26°; S8 on C9 equatorial; C14 on C13 equatorial; C17 on C18 axial; N12 on C13 axial; C9 on C18 equatorial, 2.73
5: C6-C7-S8-C9 -111°; C7-S8-C9-S10 -50°; S8 on C9 equatorial; C14 on C13 equatorial; C17 on C18 axial; N12 on C13 axial; C9 on C18 equatorial, 2.77

Cc1nc(C#CCS[C@H]2SCN[C@@H]3COCC[C@H]23)ns1

1: C6-C7-S8-C9 62°; C7-S8-C9-S10 62°; S8 on C9 axial; C14 on C13 equatorial; C17 on C18 axial; N12 on C13 axial; C9 on C18 equatorial, 0.00
2: C6-C7-S8-C9 62°; C7-S8-C9-S10 62°; S8 on C9 axial; C14 on C13 equatorial; C17 on C18 axial; N12 on C13 axial; C9 on C18 equatorial, 0.54
3: C6-C7-S8-C9 84°; C7-S8-C9-S10 -177°; S8 on C9 axial; C14 on C13 equatorial; C17 on C18 axial; N12 on C13 axial; C9 on C18 equatorial, 0.75
4: C6-C7-S8-C9 55°; C7-S8-C9-S10 71°; S8 on C9 equatorial; C14 on C13 axial; C17 on C18 equatorial; N12 on C13 equatorial; C9 on C18 axial, 1.88
5: C6-C7-S8-C9 -175°; C7-S8-C9-S10 63°; S8 on C9 axial; C14 on C13 equatorial; C17 on C18 axial; N12 on C13 axial; C9 on C18 equatorial, 2.13

OCc1ccc2cnccc2c1

1: H13-O1-C2-C3 180°; O1-C2-C3-C4 180°, 0.00
2: H13-O1-C2-C3 171°; O1-C2-C3-C4 -41°, 0.54
3: H13-O1-C2-C3 52°; O1-C2-C3-C4 -99°, 0.56

O=[N+]([O-])c1ccc(C/N=C/c2ccccc2)cc1

1: O1-N2-C4-C5 0°; C6-C7-C8-N9 3°; C7-C8-N9-C10 -126°; N9-C10-C11-C12 -179°, 0.00
2: O1-N2-C4-C5 180°; C6-C7-C8-N9 19°; C7-C8-N9-C10 -124°; N9-C10-C11-C12 -178°, 0.03
3: O1-N2-C4-C5 0°; C6-C7-C8-N9 160°; C7-C8-N9-C10 -124°; N9-C10-C11-C12 -180°, 0.07
4: O1-N2-C4-C5 -180°; C6-C7-C8-N9 -151°; C7-C8-N9-C10 126°; N9-C10-C11-C12 179°, 0.09
5: O1-N2-C4-C5 -2°; C6-C7-C8-N9 -54°; C7-C8-N9-C10 -125°; N9-C10-C11-C12 177°, 0.21

O=CN(CCF)COC(F)(F)F

1: O1-C2-N3-C4 3°; C2-N3-C4-C5 -87°; N3-C4-C5-F6 -63°; C2-N3-C7-O8 -99°; N3-C7-O8-C9 -172°, 0.00
2: O1-C2-N3-C4 -2°; C2-N3-C4-C5 -112°; N3-C4-C5-F6 -74°; C2-N3-C7-O8 85°; N3-C7-O8-C9 173°, 1.58
3: O1-C2-N3-C4 4°; C2-N3-C4-C5 -159°; N3-C4-C5-F6 58°; C2-N3-C7-O8 -99°; N3-C7-O8-C9 -164°, 2.13
4: O1-C2-N3-C4 -6°; C2-N3-C4-C5 86°; N3-C4-C5-F6 177°; C2-N3-C7-O8 95°; N3-C7-O8-C9 167°, 2.24